**Calculated bond lengths and angles (gas phase, atoms numbered as in the SMILES, hydrogens last)**

**CO[C@H](O)[C@](C)(OCCl)c1nncc(Sc2cscn2)n1**

{"bond": "C1-O2", "length_angstrom": 1.418}
{"bond": "O2-C3", "length_angstrom": 1.402}
{"bond": "C3-O4", "length_angstrom": 1.390}
{"bond": "C3-C5", "length_angstrom": 1.542}
{"bond": "C5-C6", "length_angstrom": 1.521}
{"bond": "C5-O7", "length_angstrom": 1.421}
{"bond": "O7-C8", "length_angstrom": 1.383}
{"bond": "C8-Cl9", "length_angstrom": 1.817}
{"bond": "C5-C10", "length_angstrom": 1.518}
{"bond": "C10:N11", "length_angstrom": 1.324}
{"bond": "N11:N12", "length_angstrom": 1.340}
{"bond": "N12:C13", "length_angstrom": 1.319}
{"bond": "C13:C14", "length_angstrom": 1.407}
{"bond": "C14-S15", "length_angstrom": 1.754}
{"bond": "S15-C16", "length_angstrom": 1.756}
{"bond": "C16:C17", "length_angstrom": 1.367}
{"bond": "C17:S18", "length_angstrom": 1.706}
{"bond": "S18:C19", "length_angstrom": 1.721}
{"bond": "C19:N20", "length_angstrom": 1.300}
{"bond": "C14:N21", "length_angstrom": 1.317}
{"bond": "N21:C10", "length_angstrom": 1.344}
{"bond": "N20:C16", "length_angstrom": 1.375}

{"angle": "C1-O2-C3", "value_degrees": 112.6}
{"angle": "O2-C3-O4", "value_degrees": 113.0}
{"angle": "O2-C3-C5", "value_degrees": 107.1}
{"angle": "O4-C3-C5", "value_degrees": 112.1}
{"angle": "C3-C5-C6", "value_degrees": 109.3}
{"angle": "C3-C5-O7", "value_degrees": 112.7}
{"angle": "C3-C5-C10", "value_degrees": 109.2}
{"angle": "C6-C5-O7", "value_degrees": 104.4}
{"angle": "C6-C5-C10", "value_degrees": 109.1}
{"angle": "O7-C5-C10", "value_degrees": 112.1}
{"angle": "C5-O7-C8", "value_degrees": 119.8}
{"angle": "O7-C8-Cl9", "value_degrees": 110.6}
{"angle": "C5-C10-N11", "value_degrees": 118.6}
{"angle": "C5-C10-N21", "value_degrees": 115.1}

**N#CC/C=C\OCCC(=O)O**

{"bond": "N1#C2", "length_angstrom": 1.156}
{"bond": "C2-C3", "length_angstrom": 1.468}
{"bond": "C3-C4", "length_angstrom": 1.504}
{"bond": "C4=C5", "length_angstrom": 1.331}
{"bond": "C5-O6", "length_angstrom": 1.359}
{"bond": "O6-C7", "length_angstrom": 1.429}
{"bond": "C7-C8", "length_angstrom": 1.517}
{"bond": "C8-C9", "length_angstrom": 1.509}
{"bond": "C9=O10", "length_angstrom": 1.204}
{"bond": "C9-O11", "length_angstrom": 1.337}

{"angle": "N1-C2-C3", "value_degrees": 177.2}
{"angle": "C2-C3-C4", "value_degrees": 110.9}
{"angle": "C3-C4-C5", "value_degrees": 122.7}
{"angle": "C4-C5-O6", "value_degrees": 121.9}
{"angle": "C5-O6-C7", "value_degrees": 115.9}
{"angle": "O6-C7-C8", "value_degrees": 108.5}
{"angle": "C7-C8-C9", "value_degrees": 108.6}
{"angle": "C8-C9-O10", "value_degrees": 123.6}
{"angle": "C8-C9-O11", "value_degrees": 112.4}
{"angle": "O10-C9-O11", "value_degrees": 123.9}

**CC[C@H]1CC[C@H](N(C)C)C[C@@H]1OC**

{"bond": "C1-C2", "length_angstrom": 1.523}
{"bond": "C2-C3", "length_angstrom": 1.527}
{"bond": "C3-C4", "length_angstrom": 1.529}
{"bond": "C4-C5", "length_angstrom": 1.525}
{"bond": "C5-C6", "length_angstrom": 1.529}
{"bond": "C6-N7", "length_angstrom": 1.465}
{"bond": "N7-C8", "length_angstrom": 1.450}
{"bond": "N7-C9", "length_angstrom": 1.452}
{"bond": "C6-C10", "length_angstrom": 1.524}
{"bond": "C10-C11", "length_angstrom": 1.524}
{"bond": "C11-O12", "length_angstrom": 1.419}
{"bond": "O12-C13", "length_angstrom": 1.408}
{"bond": "C11-C3", "length_angstrom": 1.524}

{"angle": "C1-C2-C3", "value_degrees": 113.7}
{"angle": "C2-C3-C4", "value_degrees": 112.1}
{"angle": "C2-C3-C11", "value_degrees": 111.1}
{"angle": "C4-C3-C11", "value_degrees": 109.6}
{"angle": "C3-C4-C5", "value_degrees": 112.8}
{"angle": "C4-C5-C6", "value_degrees": 110.2}
{"angle": "C5-C6-N7", "value_degrees": 116.2}
{"angle": "C5-C6-C10", "value_degrees": 109.3}
{"angle": "N7-C6-C10", "value_degrees": 111.2}
{"angle": "C6-N7-C8", "value_degrees": 112.1}
{"angle": "C6-N7-C9", "value_degrees": 114.3}
{"angle": "C8-N7-C9", "value_degrees": 110.0}
{"angle": "C6-C10-C11", "value_degrees": 111.4}
{"angle": "C10-C11-O12", "value_degrees": 111.0}

**CC[C@H]1CC[C@@H](N(C)C)C[C@H]1OC**

{"bond": "C1-C2", "length_angstrom": 1.523}
{"bond": "C2-C3", "length_angstrom": 1.529}
{"bond": "C3-C4", "length_angstrom": 1.533}
{"bond": "C4-C5", "length_angstrom": 1.526}
{"bond": "C5-C6", "length_angstrom": 1.524}
{"bond": "C6-N7", "length_angstrom": 1.465}
{"bond": "N7-C8", "length_angstrom": 1.451}
{"bond": "N7-C9", "length_angstrom": 1.452}
{"bond": "C6-C10", "length_angstrom": 1.533}
{"bond": "C10-C11", "length_angstrom": 1.519}
{"bond": "C11-O12", "length_angstrom": 1.418}
{"bond": "O12-C13", "length_angstrom": 1.408}
{"bond": "C11-C3", "length_angstrom": 1.534}

{"angle": "C1-C2-C3", "value_degrees": 113.0}
{"angle": "C2-C3-C4", "value_degrees": 113.8}
{"angle": "C2-C3-C11", "value_degrees": 112.2}
{"angle": "C4-C3-C11", "value_degrees": 108.1}
{"angle": "C3-C4-C5", "value_degrees": 112.7}
{"angle": "C4-C5-C6", "value_degrees": 110.4}
{"angle": "C5-C6-N7", "value_degrees": 111.5}
{"angle": "C5-C6-C10", "value_degrees": 110.1}
{"angle": "N7-C6-C10", "value_degrees": 115.2}
{"angle": "C6-N7-C8", "value_degrees": 112.3}
{"angle": "C6-N7-C9", "value_degrees": 114.3}
{"angle": "C8-N7-C9", "value_degrees": 109.9}
{"angle": "C6-C10-C11", "value_degrees": 111.2}
{"angle": "C10-C11-O12", "value_degrees": 106.5}

**c1coc(-c2ccnc(-c3ccncc3)n2)c1**

{"bond": "C1:C2", "length_angstrom": 1.357}
{"bond": "C2:O3", "length_angstrom": 1.356}
{"bond": "O3:C4", "length_angstrom": 1.363}
{"bond": "C4-C5", "length_angstrom": 1.451}
{"bond": "C5:C6", "length_angstrom": 1.394}
{"bond": "C6:C7", "length_angstrom": 1.384}
{"bond": "C7:N8", "length_angstrom": 1.333}
{"bond": "N8:C9", "length_angstrom": 1.338}
{"bond": "C9-C10", "length_angstrom": 1.483}
{"bond": "C10:C11", "length_angstrom": 1.392}
{"bond": "C11:C12", "length_angstrom": 1.389}
{"bond": "C12:N13", "length_angstrom": 1.336}
{"bond": "N13:C14", "length_angstrom": 1.336}
{"bond": "C14:C15", "length_angstrom": 1.388}
{"bond": "C9:N16", "length_angstrom": 1.334}
{"bond": "C4:C17", "length_angstrom": 1.362}
{"bond": "C17:C1", "length_angstrom": 1.426}
{"bond": "N16:C5", "length_angstrom": 1.338}
{"bond": "C15:C10", "length_angstrom": 1.393}

{"angle": "C2-C1-C17", "value_degrees": 106.1}
{"angle": "C1-C2-O3", "value_degrees": 110.8}
{"angle": "C2-O3-C4", "value_degrees": 106.7}
{"angle": "O3-C4-C5", "value_degrees": 117.2}
{"angle": "O3-C4-C17", "value_degrees": 110.3}
{"angle": "C5-C4-C17", "value_degrees": 132.5}
{"angle": "C4-C5-C6", "value_degrees": 121.9}
{"angle": "C4-C5-N16", "value_degrees": 116.5}
{"angle": "C6-C5-N16", "value_degrees": 121.6}
{"angle": "C5-C6-C7", "value_degrees": 116.4}
{"angle": "C6-C7-N8", "value_degrees": 122.9}
{"angle": "C7-N8-C9", "value_degrees": 116.1}
{"angle": "N8-C9-C10", "value_degrees": 116.9}
{"angle": "N8-C9-N16", "value_degrees": 126.1}

**C#CC(C)=S**

{"bond": "C1#C2", "length_angstrom": 1.209}
{"bond": "C2-C3", "length_angstrom": 1.427}
{"bond": "C3-C4", "length_angstrom": 1.501}
{"bond": "C3=S5", "length_angstrom": 1.628}

{"angle": "C1-C2-C3", "value_degrees": 178.1}
{"angle": "C2-C3-C4", "value_degrees": 115.5}
{"angle": "C2-C3-S5", "value_degrees": 120.8}
{"angle": "C4-C3-S5", "value_degrees": 123.7}